**Reaction enthalpies from bond strengths (calculated, isolated molecules, 298.15 K, bond dissociation enthalpies in kJ/mol, ±2 kJ/mol)**

C=CC1CC(=O)N([N+](=O)[O-])C1 + ammonia (N) → C=CN + O=C1CCCN1[N+](=O)[O-]: ΔH 23.3 kJ/mol
  broken: C-C in C=CC1CC(=O)N([N+](=O)[O-])C1 416.2, N-H in ammonia (N) 448.6
  formed: C-N in C=CN 427.3, C-H in O=C1CCCN1[N+](=O)[O-] 414.2